Electron affinities of radicals, calculated (isolated molecules, 298.15 K, machine-learned potential, ±2 kJ/mol)

radical: anion; electron affinity (kJ/mol)
- [C]#Cc1ccc(F)s1: [C-]#Cc1ccc(F)s1; 309.8
- [NH]C(=O)CC=NCC(F)(F)F: [NH-]C(=O)CC=NCC(F)(F)F; 319.0
- NC(=O)[CH]C=NCC(F)(F)F: NC(=O)[CH-]C=NCC(F)(F)F; 252.3
- CC[N]CC(=O)OC: CC[N-]CC(=O)OC; 111.7
- CCN[CH]C(=O)OC: CCN[CH-]C(=O)OC; 95.4
- COC(=O)[CH]C(O)C(N)O: COC(=O)[CH-]C(O)C(N)O; 214.6
- COC(=O)CC([O])C(N)O: COC(=O)CC([O-])C(N)O; 271.0
- COC(=O)CC(O)C([NH])O: COC(=O)CC(O)C([NH-])O; 174.4
- COC(=O)CC(O)C(N)[O]: COC(=O)CC(O)C(N)[O-]; 261.7
- C=CCC([O])CO: C=CCC([O-])CO; 250.8
- C=CCC(O)C[O]: C=CCC(O)C[O-]; 241.1
- [CH2]C(=O)ON1CCN=N1: [CH2-]C(=O)ON1CCN=N1; 213.6